Computed acidities (gas phase, 298.15 K, ±0.5 kcal/mol)

CS(=O)C#CCCC(=O)O

ion formed: atom | deprotonation enthalpy (kcal/mol)
CS(=O)C#CCCC(=O)[O-]: O | 333.6
CS(=O)C#CC[CH-]C(=O)O: C | 356.5
[CH2-]S(=O)C#CCCC(=O)O: C | 368.6

C[Si](C)(C)CC#CS(C)(=O)=O

[CH2-]S(=O)(=O)C#CC[Si](C)(C)C: C | 361.7